## Computed bond dissociation enthalpies (isolated molecules, 298.15 K, ±2 kJ/mol)

### CC=CC(=O)CF

bond: radicals formed, bond dissociation enthalpy (kJ/mol)
C-H: CC=[C]C(=O)CF + [H], 458
C-H: C[C]=CC(=O)CF + [H], 452
C-F: [CH2]C(=O)C=CC + [F], 435
C-C: [CH3] + [CH]=CC(=O)CF, 434
C-C: [CH]=CC + O=[C]CF, 411
C-H: CC=CC(=O)[CH]F + [H], 379
C-H: [CH2]C=CC(=O)CF + [H], 352
C-C: CC=C[C]=O + [CH2]F, 344

### CC=CC(=O)COC

C-H: CC=[C]C(=O)COC + [H], 458
C-H: C[C]=CC(=O)COC + [H], 451
C-C: [CH3] + [CH]=CC(=O)COC, 429
C-C: [CH]=CC + COC[C]=O, 404
C-H: [CH2]OCC(=O)C=CC + [H], 403
C-H: [CH2]C=CC(=O)COC + [H], 351
C-H: CC=CC(=O)[CH]OC + [H], 350
C-O: CC=CC(=O)C[O] + [CH3], 346
C-C: CC=C[C]=O + [CH2]OC, 325
C-O: [CH2]C(=O)C=CC + C[O], 324

### CC=CC(=O)CS

C-H: CC=[C]C(=O)CS + [H], 459
C-H: C[C]=CC(=O)CS + [H], 450
C-C: [CH3] + [CH]=CC(=O)CS, 429
C-C: [CH]=CC + O=[C]CS, 407
S-H: CC=CC(=O)C[S] + [H], 366
C-H: [CH2]C=CC(=O)CS + [H], 355
C-H: CC=CC(=O)[CH]S + [H], 343
C-C: CC=C[C]=O + [CH2]S, 318
C-S: [CH2]C(=O)C=CC + [SH], 285

### CCC(=O)C=CCC(C)C

C-H: CCC(=O)[C]=CCC(C)C + [H], 457
C-H: CCC(=O)C=[C]CC(C)C + [H], 450
C-H: [CH2]C(C)CC=CC(=O)CC + [H], 426
C-C: [CH]=CC(=O)CC + [CH2]C(C)C, 425
C-H: [CH2]CC(=O)C=CCC(C)C + [H], 425
C-H: CCC(=O)C=CC[C](C)C + [H], 407
C-C: CC[C]=O + [CH]=CCC(C)C, 405
C-H: C[CH]C(=O)C=CCC(C)C + [H], 380
C-C: C[CH]CC=CC(=O)CC + [CH3], 372
C-C: [CH3] + [CH2]C(=O)C=CCC(C)C, 354
C-C: [CH2]C + CC(C)CC=C[C]=O, 347
C-H: CCC(=O)C=C[CH]C(C)C + [H], 347
C-C: [CH2]C=CC(=O)CC + C[CH]C, 297

### CCC(=O)C=CCC(F)(F)F

C-F: CCC(=O)C=CC[C](F)F + [F], 534
C-H: CCC(=O)[C]=CCC(F)(F)F + [H], 459
C-H: CCC(=O)C=[C]CC(F)(F)F + [H], 455
C-C: [CH]=CC(=O)CC + [CH2]C(F)(F)F, 431
C-H: [CH2]CC(=O)C=CCC(F)(F)F + [H], 426
C-C: CC[C]=O + [CH]=CCC(F)(F)F, 402
C-H: C[CH]C(=O)C=CCC(F)(F)F + [H], 379
C-H: CCC(=O)C=C[CH]C(F)(F)F + [H], 362
C-C: [CH3] + [CH2]C(=O)C=CCC(F)(F)F, 353
C-C: [CH2]C + O=[C]C=CCC(F)(F)F, 351
C-C: [CH2]C=CC(=O)CC + F[C](F)F, 346

### CCC(=O)C=CCC(N)=O

N-H: CCC(=O)C=CCC([NH])=O + [H], 478
C-H: CCC(=O)[C]=CCC(N)=O + [H], 455
C-H: CCC(=O)C=[C]CC(N)=O + [H], 448
C-H: [CH2]CC(=O)C=CCC(N)=O + [H], 426
C-N: CCC(=O)C=CC[C]=O + [NH2], 423
C-C: [CH]=CC(=O)CC + [CH2]C(N)=O, 416
C-C: CC[C]=O + [CH]=CCC(N)=O, 412
C-H: C[CH]C(=O)C=CCC(N)=O + [H], 378
C-C: [CH2]C + NC(=O)CC=C[C]=O, 359
C-C: [CH3] + [CH2]C(=O)C=CCC(N)=O, 352
C-H: CCC(=O)C=C[CH]C(N)=O + [H], 349
C-C: [CH2]C=CC(=O)CC + N[C]=O, 299